Conformers of SC/N=C\c1ccccc1, calculated (gas phase, atoms numbered as in the SMILES, hydrogens last, machine-learned potential, ±0.4 kJ/mol)

conformer	shape	energy above the lowest (kJ/mol)
1	H11-S1-C2-N3 54°; S1-C2-N3-C4 103°; N3-C4-C5-C6 -45°	0.0
2	H11-S1-C2-N3 55°; S1-C2-N3-C4 135°; N3-C4-C5-C6 -140°	5.1
3	H11-S1-C2-N3 -57°; S1-C2-N3-C4 -105°; N3-C4-C5-C6 -72°	7.1
4	H11-S1-C2-N3 74°; S1-C2-N3-C4 -92°; N3-C4-C5-C6 -71°	8.6